# Computed acidities (isolated molecules, 298.15 K, ±0.5 kcal/mol)

## O=CCC(=O)CCO

| ion formed | atom | deprotonation enthalpy (kcal/mol) |
| --- | --- | --- |
| O=C[CH-]C(=O)CCO | C | 329.4 |
| O=CCC(=O)[CH-]CO | C | 347.5 |

## O=CCC(=O)CCc1ccccc1

| ion formed | atom | deprotonation enthalpy (kcal/mol) |
| --- | --- | --- |
| O=C[CH-]C(=O)CCc1ccccc1 | C | 334.5 |
| O=CCC(=O)[CH-]Cc1ccccc1 | C | 350.7 |

## O=CCC(=O)COS(=O)(=O)O

| ion formed | atom | deprotonation enthalpy (kcal/mol) |
| --- | --- | --- |
| O=CCC(=O)COS(=O)(=O)[O-] | O | 302.8 |